Enthalpies of homolysis, calculated (gas phase, 298.15 K, ±2 kJ/mol)

**C=CN(C)CNC(C)=O**

{"bond": "C-N", "radicals_formed": "vinyl radical, [CH]=C + C[N]CNC(C)=O", "enthalpy_of_homolysis_kj_per_mol": 407.5}
{"bond": "C-N", "radicals_formed": "C=C[N]CNC(C)=O + methyl radical, [CH3]", "enthalpy_of_homolysis_kj_per_mol": 300.9}
{"bond": "C-N", "radicals_formed": "C=C[N]C + [CH2]NC(C)=O", "enthalpy_of_homolysis_kj_per_mol": 280.1}
{"bond": "C-N", "radicals_formed": "[CH2]N(C)C=C + CC([NH])=O", "enthalpy_of_homolysis_kj_per_mol": 373.8}
{"bond": "C-N", "radicals_formed": "C=CN(C)C[NH] + acetyl radical, C[C]=O", "enthalpy_of_homolysis_kj_per_mol": 409.0}
{"bond": "C-C", "radicals_formed": "C=CN(C)CN[C]=O + methyl radical, [CH3]", "enthalpy_of_homolysis_kj_per_mol": 368.9}
{"bond": "C-H", "radicals_formed": "[CH]=CN(C)CNC(C)=O + hydrogen atom, [H]", "enthalpy_of_homolysis_kj_per_mol": 470.1}
{"bond": "C-H", "radicals_formed": "C=[C]N(C)CNC(C)=O + hydrogen atom, [H]", "enthalpy_of_homolysis_kj_per_mol": 448.6}
{"bond": "C-H", "radicals_formed": "[CH2]N(C=C)CNC(C)=O + hydrogen atom, [H]", "enthalpy_of_homolysis_kj_per_mol": 388.9}
{"bond": "C-H", "radicals_formed": "C=CN(C)[CH]NC(C)=O + hydrogen atom, [H]", "enthalpy_of_homolysis_kj_per_mol": 391.5}
{"bond": "N-H", "radicals_formed": "C=CN(C)C[N]C(C)=O + hydrogen atom, [H]", "enthalpy_of_homolysis_kj_per_mol": 454.2}
{"bond": "C-H", "radicals_formed": "[CH2]C(=O)NCN(C)C=C + hydrogen atom, [H]", "enthalpy_of_homolysis_kj_per_mol": 411.7}

**CS(=O)(=O)C(N)C(=O)O**

{"bond": "C-S", "radicals_formed": "methyl radical, [CH3] + NC(C(=O)O)[S](=O)=O", "enthalpy_of_homolysis_kj_per_mol": 305.0}
{"bond": "C-S", "radicals_formed": "C[S](=O)=O + N[CH]C(=O)O", "enthalpy_of_homolysis_kj_per_mol": 209.0}
{"bond": "C-N", "radicals_formed": "CS(=O)(=O)[CH]C(=O)O + amino radical, [NH2]", "enthalpy_of_homolysis_kj_per_mol": 364.4}
{"bond": "C-C", "radicals_formed": "CS(=O)(=O)[CH]N + O=[C]O", "enthalpy_of_homolysis_kj_per_mol": 332.7}
{"bond": "C-O", "radicals_formed": "CS(=O)(=O)C(N)[C]=O + hydroxyl radical, [OH]", "enthalpy_of_homolysis_kj_per_mol": 462.0}
{"bond": "C-H", "radicals_formed": "[CH2]S(=O)(=O)C(N)C(=O)O + hydrogen atom, [H]", "enthalpy_of_homolysis_kj_per_mol": 436.6}
{"bond": "C-H", "radicals_formed": "CS(=O)(=O)[C](N)C(=O)O + hydrogen atom, [H]", "enthalpy_of_homolysis_kj_per_mol": 335.0}
{"bond": "N-H", "radicals_formed": "CS(=O)(=O)C([NH])C(=O)O + hydrogen atom, [H]", "enthalpy_of_homolysis_kj_per_mol": 431.7}
{"bond": "O-H", "radicals_formed": "CS(=O)(=O)C(N)C([O])=O + hydrogen atom, [H]", "enthalpy_of_homolysis_kj_per_mol": 468.5}

**[C-]#[N+]CB(O)O**

{"bond": "C-B", "radicals_formed": "[C-]#[N+][CH2] + O[B]O", "enthalpy_of_homolysis_kj_per_mol": 417.9}
{"bond": "B-O", "radicals_formed": "[C-]#[N+]C[B]O + hydroxyl radical, [OH]", "enthalpy_of_homolysis_kj_per_mol": 638.0}
{"bond": "C-H", "radicals_formed": "[C-]#[N+][CH]B(O)O + hydrogen atom, [H]", "enthalpy_of_homolysis_kj_per_mol": 378.3}
{"bond": "O-H", "radicals_formed": "[C-]#[N+]CB([O])O + hydrogen atom, [H]", "enthalpy_of_homolysis_kj_per_mol": 493.2}